# Computed enthalpies of isomers (gas phase, 298.15 K)

## C6H10N2OS (±0.2 kcal/mol)

isomer: ΔH relative to the lowest isomer listed (kcal/mol)
C=C[C@H](N)S/C=C/C(N)=O: 0.0
C=C[C@H](N)S/C=C\C(N)=O: 0.4

## C10H19P (±0.2 kcal/mol)

C=C(/C=C/P(C)C)C(C)(C)C: 0.0
C=C(/C=C\P(C)C)C(C)(C)C: 1.8

## C7H10O3S (±0.2 kcal/mol)

C=CO[C@H](/C=C\S)CC(=O)O: 0.0
C=CO[C@H](/C=C/S)CC(=O)O: 1.0

## C6H8O4 (±0.2 kcal/mol)

O=C1OC[C@H]([C@H]2CO2)[C@H]1O: 0.0
O=C1OC[C@H]([C@H]2CO2)[C@@H]1O: 1.0
O=C1OC[C@H]([C@@H]2CO2)[C@H]1O: 1.0
O=C1OC[C@H]([C@@H]2CO2)[C@@H]1O: 1.4

## C18H22N2O3S (±1 kcal/mol)

COC(=O)c1cccc(C(=O)N[C@H]2N[C@H]3C[C@H]4CCC[C@H]4[C@H]3S2)c1: 0.0
CS[C@]1(C)C[C@H]2[C@H](C(=O)Oc3cccc4[nH]ncc34)[C@H](C)C[C@H]2O1: 16.9
CC(=O)c1ccc([C@H](CN)CCc2ccccc2)c(S(N)(=O)=O)c1: 19.2
N#Cc1cc(N)ccc1S(=O)(=O)[C@H]1C[C@H]2C[C@@H]3CCCC[C@@]32CO1: 47.4
C#C[C@H]1C[C@H](C=C)[C@@]1(CC)CC(=O)c1c(N)cncc1S(C)(=O)=O: 96.5
CO[C@]12CC[C@@H](C#C[C@H]3CCSC3)[C@]1([N+](=O)[O-])Cc1[nH]ccc1C2: 120.9

## C7H12F3NOS (±0.2 kcal/mol)

CS[C@]1(CCO)C[C@H](F)N1C(F)F: 0.0
CS[C@]1(CCO)C[C@@H](F)N1C(F)F: 1.4

## C11H18F2N5O2P (±0.3 kcal/mol)

C[C@H]([C@@H](C)C(F)(F)c1nc(CN)nc(P(C)C)n1)[N+](=O)[O-]: 0.0
C[C@@H]([C@@H](C)C(F)(F)c1nc(CN)nc(P(C)C)n1)[N+](=O)[O-]: 1.2

## C9H16O2 (±0.2 kcal/mol)

C1CC[C@H]2OCOCC[C@@H]2C1: 0.0
C1CC[C@H]2OCOCC[C@H]2C1: 0.3